Proton affinity by substituent, computed (gas phase, 298.15 K, ±0.02 eV)

{"substituent": "bromo", "molecule": "CCN1CCN(Br)CC1", "product": "CCN1CC[NH+](Br)CC1", "proton_affinity_ev": 9.403}
{"substituent": "fluoro", "molecule": "CCN1CCN(F)CC1", "product": "CCN1CC[NH+](F)CC1", "proton_affinity_ev": 9.140}
{"substituent": "mercapto", "molecule": "CCN1CCN(S)CC1", "product": "CCN1CC[NH+](S)CC1", "proton_affinity_ev": 9.410}
{"substituent": "aminomethyl", "molecule": "CCN1CCN(CN)CC1", "product": "CCN1CC[NH+](CN)CC1", "proton_affinity_ev": 10.185}
{"substituent": "benzyl", "molecule": "CCN1CCN(Cc2ccccc2)CC1", "product": "CCN1CC[NH+](Cc2ccccc2)CC1", "proton_affinity_ev": 10.188}
{"substituent": "chloro", "molecule": "CCN1CCN(Cl)CC1", "product": "CCN1CC[NH+](Cl)CC1", "proton_affinity_ev": 9.275}
{"substituent": "H", "molecule": "CCN1CCNCC1", "product": "CCN1CC[NH2+]CC1", "proton_affinity_ev": 9.858}
{"substituent": "ethynyl", "molecule": "C#CN1CCN(CC)CC1", "product": "C#C[NH+]1CCN(CC)CC1", "proton_affinity_ev": 9.254}
{"substituent": "dimethylamino", "molecule": "CCN1CCN(N(C)C)CC1", "product": "CCN1CC[NH+](N(C)C)CC1", "proton_affinity_ev": 9.993}
{"substituent": "hydroxymethyl", "molecule": "CCN1CCN(CO)CC1", "product": "CCN1CC[NH+](CO)CC1", "proton_affinity_ev": 9.893}
{"substituent": "nitro", "molecule": "CCN1CCN([N+](=O)[O-])CC1", "product": "CCN1CC[NH+]([N+](=O)[O-])CC1", "proton_affinity_ev": 8.647}
{"substituent": "cyano", "molecule": "CCN1CCN(C#N)CC1", "product": "CCN1CC[NH+](C#N)CC1", "proton_affinity_ev": 8.467}
{"substituent": "trifluoromethyl", "molecule": "CCN1CCN(C(F)(F)F)CC1", "product": "CCN1CC[NH+](C(F)(F)F)CC1", "proton_affinity_ev": 8.997}
{"substituent": "amino", "molecule": "CCN1CCN(N)CC1", "product": "CCN1CC[NH+](N)CC1", "proton_affinity_ev": 9.800}
{"substituent": "tert-butyl", "molecule": "CCN1CCN(C(C)(C)C)CC1", "product": "CCN1CC[NH+](C(C)(C)C)CC1", "proton_affinity_ev": 10.302}
{"substituent": "methoxy", "molecule": "CCN1CCN(OC)CC1", "product": "CCN1CC[NH+](OC)CC1", "proton_affinity_ev": 9.651}
{"substituent": "acetamido", "molecule": "CCN1CCN(NC(C)=O)CC1", "product": "CCN1CC[NH+](NC(C)=O)CC1", "proton_affinity_ev": 9.809}
{"substituent": "vinyl", "molecule": "C=CN1CCN(CC)CC1", "product": "C=C[NH+]1CCN(CC)CC1", "proton_affinity_ev": 9.718}
{"substituent": "methyl", "molecule": "CCN1CCN(C)CC1", "product": "CCN1CC[NH+](C)CC1", "proton_affinity_ev": 10.029}
{"substituent": "phenyl", "molecule": "CCN1CCN(c2ccccc2)CC1", "product": "CCN1CC[NH+](c2ccccc2)CC1", "proton_affinity_ev": 9.972}
{"substituent": "acetoxy", "molecule": "CCN1CCN(OC(C)=O)CC1", "product": "CCN1CC[NH+](OC(C)=O)CC1", "proton_affinity_ev": 9.933}
{"substituent": "cyclopropyl", "molecule": "CCN1CCN(C2CC2)CC1", "product": "CCN1CC[NH+](C2CC2)CC1", "proton_affinity_ev": 10.023}
{"substituent": "isopropyl", "molecule": "CCN1CCN(C(C)C)CC1", "product": "CCN1CC[NH+](C(C)C)CC1", "proton_affinity_ev": 10.226}
{"substituent": "methylthio", "molecule": "CCN1CCN(SC)CC1", "product": "CCN1CC[NH+](SC)CC1", "proton_affinity_ev": 9.650}